## Geometry, calculated (gas phase, Å, at the energy minimum)

22
C9H9NO3
H 2.03 -0.91 -3.19
H -0.88 -3.25 -1.00
C 0.22 -0.02 1.30
C -0.10 -2.56 -1.29
C 0.60 -1.74 -0.47
H 0.10 -2.82 -3.53
O 1.50 -1.02 -1.19
H 0.48 2.36 2.16
C -0.97 3.11 0.91
C 0.56 -1.47 0.99
C 0.41 -2.34 -2.61
C -1.46 1.76 0.48
H 1.51 -1.69 1.47
H -0.21 -2.10 1.43
O -1.51 4.09 0.42
C -0.98 0.51 0.61
H -1.55 -0.26 0.10
H -2.36 1.88 -0.10
N 0.01 3.19 1.83
H 0.34 4.11 2.07
O 0.90 0.60 2.10
C 1.37 -1.40 -2.49

Structure: NC(=O)/C=C\C(=O)Cc1ccco1

19
C5H8BNO4
B -0.91 0.74 2.51
H -0.35 0.71 -3.68
C 0.24 -1.43 -0.56
O 1.01 1.66 -1.79
N 0.14 0.04 -3.12
H 0.54 0.91 0.73
O -0.21 -2.40 -1.15
O -0.81 2.02 2.98
H 2.02 -0.18 -0.41
H 1.96 -1.33 -1.77
H -0.11 -0.93 -3.19
H -1.09 -1.65 1.14
O -1.71 -0.14 3.18
C -0.15 0.25 1.24
C -0.38 -0.96 0.70
C 1.38 -0.64 -1.16
H -0.25 2.58 2.45
C 0.83 0.48 -2.04
H -2.14 0.27 3.94

Structure: NC(=O)CC(=O)/C=C/B(O)O

17
C5H6N2O4
N 2.61 1.01 -0.34
H 3.16 -1.02 -0.35
O 1.71 1.83 -0.46
O 3.77 1.29 -0.07
C 1.08 -0.81 -0.80
H -0.25 1.00 0.85
O -1.12 -1.73 0.82
C -1.62 -0.62 0.78
H -3.25 0.56 1.24
H 0.90 -1.87 -0.90
C 2.30 -0.39 -0.50
N -2.82 -0.34 1.33
H -3.32 -1.08 1.79
O -0.48 0.25 -2.21
C -0.92 0.55 0.12
H -1.62 1.31 -0.24
C -0.12 0.06 -1.07

Structure: NC(=O)CC(=O)/C=C\[N+](=O)[O-]

25
C11H10FNO2
C -1.19 -0.38 0.73
H -0.78 -2.50 -3.88
H 0.56 0.04 2.82
C -1.48 0.18 2.06
H 0.85 0.12 0.73
C 0.03 2.09 2.60
O 1.11 2.39 2.12
C -0.50 -1.51 -1.98
O -2.63 0.33 2.44
C 0.39 -0.80 -1.17
H -1.87 2.66 3.10
H -0.82 3.92 2.56
F 1.54 -2.08 -4.90
C 1.17 -1.66 -3.68
H -2.05 -0.76 0.21
N -0.95 2.98 2.88
C -0.11 -1.95 -3.24
H 2.37 0.01 -1.02
H -0.68 0.59 3.97
H -1.49 -1.74 -1.63
C 2.08 -0.96 -2.91
C -0.33 0.65 2.94
C 1.68 -0.54 -1.64
C 0.03 -0.33 0.17
H 3.07 -0.76 -3.29

Structure: NC(=O)CC(=O)/C=C/c1ccc(F)cc1

22
C9H9NO2S
H -0.10 -1.51 0.06
H -0.12 0.80 4.34
H 3.30 -0.10 -1.79
S -1.83 0.30 2.67
C 0.53 1.21 2.28
H -2.67 -0.08 -2.07
C 1.77 -0.93 -0.77
C 0.31 -1.35 -0.93
H 1.80 -0.21 -2.68
H -3.30 0.52 0.13
H 0.32 -2.31 -1.45
O -0.22 -0.12 -2.91
C -1.91 -0.07 -1.30
C -0.06 1.09 1.00
N 2.35 -0.39 -1.86
H 0.42 1.39 0.08
C -2.25 0.33 -0.06
C -0.32 0.82 3.28
C -1.34 0.59 1.04
O 2.35 -1.10 0.29
H 1.53 1.56 2.45
C -0.56 -0.45 -1.78

Structure: NC(=O)CC(=O)/C=C\c1cccs1

16
C5H7NO3
N 0.37 -2.15 -2.56
C -0.84 1.03 1.00
O 1.42 0.43 0.48
H -1.18 1.83 0.35
C -0.25 -0.63 -0.80
C 0.65 -1.30 -1.55
C 0.23 0.26 0.24
H -1.71 0.40 1.18
O -1.31 2.05 3.09
C -0.46 1.68 2.33
H -0.58 -2.36 -2.81
H 1.70 -1.15 -1.35
O 0.84 1.85 2.57
H 1.34 1.41 1.84
H -1.32 -0.73 -0.95
H 1.10 -2.62 -3.05

Structure: N/C=C/C(=O)CC(=O)O